Calculated electron affinities of radicals (gas phase, 298.15 K, from a machine-learned potential, ±2 kJ/mol):

radical,anion,electron affinity (kJ/mol)
[CH2]C(=O)Cc1cccc(P(C)(C)=O)c1,[CH2-]C(=O)Cc1cccc(P(C)(C)=O)c1,228
CC(=O)[CH]c1cccc(P(C)(C)=O)c1,CC(=O)[CH-]c1cccc(P(C)(C)=O)c1,221
[CH2]C(=O)Nc1cccc(P(C)(C)=O)c1,[CH2-]C(=O)Nc1cccc(P(C)(C)=O)c1,214
CC(=O)[N]c1cccc(P(C)(C)=O)c1,CC(=O)[N-]c1cccc(P(C)(C)=O)c1,294
[CH2]C(=O)c1cccc(P(C)(C)=O)c1,[CH2-]C(=O)c1cccc(P(C)(C)=O)c1,230